Calculated reaction energies (isolated molecules, 298.15 K, machine-learned potential, ±0.8 kcal/mol)

reaction                                                                                        type                                                 ΔH (kcal/mol)  ΔG (kcal/mol)
CSCC(=NO)[Si](C)(C)C + C -> CC(=NO)[Si](C)(C)C + CSC                                            exchange of groups with methane                      4.3            1.7
CSCC(=NO)[Si](C)(C)C + ClCl -> C[Si](C)(C)C(CSCCl)=NO + Cl                                      chlorination of a saturated carbon                   -26.8          -25.9
CSCC(=NO)[Si](C)(C)C + ClCl -> CSC(Cl)C(=NO)[Si](C)(C)C + Cl                                    chlorination of a saturated carbon                   -26.2          -25.6
CSCC(=NO)[Si](C)(C)C + OO -> CS(=O)CC(=NO)[Si](C)(C)C + O                                       oxidation of the sulfur atom with hydrogen peroxide  -53.2          -51.0
C=CCNS(=O)(=O)c1cccc(C(C)C)c1 + ClCl -> C=CCNS(=O)(=O)c1cccc(C(C)CCl)c1 + Cl                    chlorination of a saturated carbon                   -28.7          -27.9
C=CCNS(=O)(=O)c1cccc(C(C)C)c1 + Br -> CC(C)c1cccc(S(=O)(=O)NCCCBr)c1                            addition of hydrogen bromide to the C=C bond         -17.2          -5.6
C=CCNS(=O)(=O)c1cccc(C(C)C)c1 + C -> C=CC + CNS(=O)(=O)c1cccc(C(C)C)c1                          exchange of groups with methane                      3.5            1.1
C=CCNS(=O)(=O)c1cccc(C(C)C)c1 + O[N+](=O)[O-] -> C=CCNS(=O)(=O)c1cccc(C(C)C)c1[N+](=O)[O-] + O  nitration of the aromatic ring with nitric acid      -24.1          -22.0
CC(C=O)Cc1ccc(C#N)cc1 + O -> CC(Cc1ccc(C#N)cc1)C(O)O                                            hydration of the carbonyl group                      -7.4           4.5
CC(C=O)Cc1ccc(C#N)cc1 + O -> CC(C=O)Cc1ccc(C(N)=O)cc1                                           addition of water to the C≡N bond                    -17.4          -6.1
CC(C=O)Cc1ccc(C#N)cc1 + C -> C=O + CC(C)Cc1ccc(C#N)cc1                                          exchange of groups with methane                      9.8            8.5
CC(C=O)Cc1ccc(C#N)cc1 + CN -> CN=CC(C)Cc1ccc(C#N)cc1 + O                                        imine formation with methylamine                     -5.4           -3.9
COc1csc(S)n1 + ClCl -> COc1nc(S)sc1Cl + Cl                                                      chlorination of the aromatic ring                    -23.5          -23.2
COc1csc(S)n1 + ClCl -> Sc1nc(OCCl)cs1 + Cl                                                      chlorination of a saturated carbon                   -30.1          -29.2
COc1csc(S)n1 + O[N+](=O)[O-] -> COc1nc(S)sc1[N+](=O)[O-] + O                                    nitration of the aromatic ring with nitric acid      -24.4          -22.7